# Electron affinities of radicals, calculated (isolated molecules, 298.15 K, from a machine-learned potential, ±0.02 eV)

radical	anion	electron affinity (eV)
[NH]CC1=CC1C(F)(F)F	[NH-]CC1=CC1C(F)(F)F	1.370
C[C](C(=O)O)C1CC1	C[C-](C(=O)O)C1CC1	1.399
CC(C([O])=O)C1CC1	CC(C(=O)[O-])C1CC1	3.417
[CH2]S(=O)(=O)C=O	[CH2-]S(=O)(=O)C=O	2.779